# Computed deprotonation enthalpies of CCCOC(=O)C(C)N (gas phase, 298.15 K, ±2 kJ/mol)

ion formed,atom,deprotonation enthalpy (kJ/mol)
CCCOC(=O)[C-](C)N,C,1558.7
CCCOC(=O)C(C)[NH-],N,1615.2